**Proton affinities, computed (gas phase, 298.15 K, ±2 kJ/mol)**

c1cc(C2CC2)cc(C2CC2)n1

{"ion_formed": "c1cc(C2CC2)cc(C2CC2)[nH+]1", "atom": "N", "proton_affinity_kj_per_mol": 977.3}

c1ccc(Cc2cc(C3CC3)ccn2)cc1

{"ion_formed": "c1ccc(Cc2cc(C3CC3)cc[nH+]2)cc1", "atom": "N", "proton_affinity_kj_per_mol": 993.9}

c1ccc(Cc2ccnc(C3CC3)c2)cc1

{"ion_formed": "c1ccc(Cc2cc[nH+]c(C3CC3)c2)cc1", "atom": "N", "proton_affinity_kj_per_mol": 973.6}

C#Cc1cc(-c2ccccc2)cc(C#C)n1

{"ion_formed": "C#Cc1cc(-c2ccccc2)cc(C#C)[nH+]1", "atom": "N", "proton_affinity_kj_per_mol": 957.5}

C#Cc1cc(Br)cc(SC)n1

{"ion_formed": "C#Cc1cc(Br)cc(SC)[nH+]1", "atom": "N", "proton_affinity_kj_per_mol": 927.1}
{"ion_formed": "C#Cc1cc(Br)cc([SH+]C)n1", "atom": "S", "proton_affinity_kj_per_mol": 818.2}

C#Cc1cc(C(=O)O)cc(C=C)n1

{"ion_formed": "C#Cc1cc(C(=O)O)cc(C=C)[nH+]1", "atom": "N", "proton_affinity_kj_per_mol": 928.4}
{"ion_formed": "C#Cc1cc(C(O)=[OH+])cc(C=C)n1", "atom": "O", "proton_affinity_kj_per_mol": 794.0}

C#Cc1cc(C(C)(C)C)cc(NC(C)=O)n1

{"ion_formed": "C#Cc1cc(C(C)(C)C)cc(NC(C)=O)[nH+]1", "atom": "N", "proton_affinity_kj_per_mol": 976.3}
{"ion_formed": "C#Cc1cc(C(C)(C)C)cc(NC(C)=[OH+])n1", "atom": "O", "proton_affinity_kj_per_mol": 948.8}

C#Cc1cc(C(C)=O)cc(C(=O)OC)n1

{"ion_formed": "C#Cc1cc(C(C)=O)cc(C(=O)OC)[nH+]1", "atom": "N", "proton_affinity_kj_per_mol": 934.8}
{"ion_formed": "C#Cc1cc(C(C)=O)cc(C(=[OH+])OC)n1", "atom": "O", "proton_affinity_kj_per_mol": 879.5}
{"ion_formed": "C#Cc1cc(C(C)=[OH+])cc(C(=O)OC)n1", "atom": "O", "proton_affinity_kj_per_mol": 813.0}

C#Cc1cc(C(C)C)cc(C(=O)O)n1

{"ion_formed": "C#Cc1cc(C(C)C)cc(C(=O)O)[nH+]1", "atom": "N", "proton_affinity_kj_per_mol": 936.6}
{"ion_formed": "C#Cc1cc(C(C)C)cc(C(O)=[OH+])n1", "atom": "O", "proton_affinity_kj_per_mol": 857.6}

C#Cc1cc(C(C)C)cc(OC)n1

{"ion_formed": "C#Cc1cc(C(C)C)cc(OC)[nH+]1", "atom": "N", "proton_affinity_kj_per_mol": 953.3}
{"ion_formed": "C#Cc1cc(C(C)C)cc([OH+]C)n1", "atom": "O", "proton_affinity_kj_per_mol": 789.3}

C#Cc1cc(C=O)cc(OC(C)=O)n1

{"ion_formed": "C#Cc1cc(C=O)cc(OC(C)=O)[nH+]1", "atom": "N", "proton_affinity_kj_per_mol": 921.4}
{"ion_formed": "C#Cc1cc(C=[OH+])cc(OC(C)=O)n1", "atom": "O", "proton_affinity_kj_per_mol": 792.1}